Calculated conformers (isolated molecules, atoms numbered as in the SMILES, hydrogens last, from a machine-learned potential, ±0.4 kJ/mol)

**COC[C@H](OC)C(=O)NCC(C)=O**

conformer	shape	relative energy (kJ/mol)
1	C1-O2-C3-C4 179°; O2-C3-C4-O5 -69°; C3-C4-O5-C6 93°; C3-C4-C7-O8 -52°; C4-C7-N9-C10 180°	0.0
2	C1-O2-C3-C4 -179°; O2-C3-C4-O5 68°; C3-C4-O5-C6 159°; C3-C4-C7-O8 -74°; C4-C7-N9-C10 -171°	1.9
3	C1-O2-C3-C4 -166°; O2-C3-C4-O5 -163°; C3-C4-O5-C6 169°; C3-C4-C7-O8 113°; C4-C7-N9-C10 163°; hydrogen bond N9-H···O2 2.04 Å	5.4
4	C1-O2-C3-C4 69°; O2-C3-C4-O5 39°; C3-C4-O5-C6 58°; C3-C4-C7-O8 -44°; C4-C7-N9-C10 -176°	6.4

**BrCOc1cccc(C2CC2)c1**

conformer	shape	relative energy (kJ/mol)
1	Br1-C2-O3-C4 -79°; C2-O3-C4-C5 6°; C7-C8-C9-C10 -145°	0.0
2	Br1-C2-O3-C4 80°; C2-O3-C4-C5 172°; C7-C8-C9-C10 125°	3.4
3	Br1-C2-O3-C4 -79°; C2-O3-C4-C5 5°; C7-C8-C9-C10 -58°	4.6
4	Br1-C2-O3-C4 -180°; C2-O3-C4-C5 0°; C7-C8-C9-C10 -145°	14.6
5	Br1-C2-O3-C4 179°; C2-O3-C4-C5 2°; C7-C8-C9-C10 36°	14.7

**NCc1ccc(C2CC2)cn1**

conformer	shape	relative energy (kJ/mol)
1	H12-N1-C2-C3 72°; N1-C2-C3-C4 21°; C5-C6-C7-C8 147°	0.0
2	H12-N1-C2-C3 -51°; N1-C2-C3-C4 -135°; C5-C6-C7-C8 -127°	0.3
3	H12-N1-C2-C3 -62°; N1-C2-C3-C4 128°; C5-C6-C7-C8 -138°	0.4
4	H12-N1-C2-C3 171°; N1-C2-C3-C4 -26°; C5-C6-C7-C8 -149°	2.6
5	H12-N1-C2-C3 66°; N1-C2-C3-C4 -61°; C5-C6-C7-C8 -35°	9.1

**O=C(CB(O)O)C[C@H](O)c1ccc(Cl)cc1**

conformer	shape	relative energy (kJ/mol)
1	O1-C2-C3-B4 -40°; C2-C3-B4-O5 -155°; C3-B4-O5-H19 -178°; C3-B4-O6-H20 -2°; O1-C2-C7-C8 77°; hydrogen bond O6-H···O1 1.93 Å	0.0
2	O1-C2-C3-B4 42°; C2-C3-B4-O5 -27°; C3-B4-O5-H19 2°; C3-B4-O6-H20 178°; O1-C2-C7-C8 -78°; hydrogen bond O5-H···O1 1.93 Å	2.6
3	O1-C2-C3-B4 -42°; C2-C3-B4-O5 28°; C3-B4-O5-H19 -2°; C3-B4-O6-H20 5°; O1-C2-C7-C8 80°; hydrogen bond O5-H···O1 1.93 Å	9.6
4	O1-C2-C3-B4 -62°; C2-C3-B4-O5 -145°; C3-B4-O5-H19 2°; C3-B4-O6-H20 -5°; O1-C2-C7-C8 129°; hydrogen bond O6-H···O1 2.06 Å	18.1
5	O1-C2-C3-B4 -8°; C2-C3-B4-O5 99°; C3-B4-O5-H19 -177°; C3-B4-O6-H20 177°; O1-C2-C7-C8 70°	35.8

**CC[C@H]1COO1**

conformer	shape	relative energy (kJ/mol)
1	C1-C2-C3-C4 -166°	0.0
2	C1-C2-C3-C4 74°	0.4

**C=C/C=C(/N)C(=O)CN**

conformer	shape	relative energy (kJ/mol)
1	C1-C2-C3-C4 179°; C3-C4-N5-H14 -27°; C3-C4-C6-O7 171°; C4-C6-C8-N9 -170°; C6-C8-N9-H18 -50°	0.0
2	C1-C2-C3-C4 180°; C3-C4-N5-H14 -144°; C3-C4-C6-O7 19°; C4-C6-C8-N9 -73°; C6-C8-N9-H18 -68°; hydrogen bond N5-H···N9 2.17 Å	3.8
3	C1-C2-C3-C4 -176°; C3-C4-N5-H14 160°; C3-C4-C6-O7 -158°; C4-C6-C8-N9 -106°; C6-C8-N9-H18 -58°	7.5
4	C1-C2-C3-C4 177°; C3-C4-N5-H14 -154°; C3-C4-C6-O7 145°; C4-C6-C8-N9 173°; C6-C8-N9-H18 44°	7.9